**Geometry and vibrations of CC(C)(C)C(O)(O)CBr, C6H13BrO2 (calculated, isolated molecules, Å, at the energy minimum)**

22
CC(C)(C)C(O)(O)CBr C6H13BrO2
H 1.20 1.00 -1.88
H -2.51 0.32 0.55
C 0.95 0.25 0.13
C -0.51 -0.30 0.07
C -0.86 -0.70 -1.36
O 1.89 -0.74 -0.23
H 0.01 -2.36 0.58
H -0.29 -1.31 1.99
H -1.28 1.04 1.60
Br 2.86 2.28 -0.57
C 1.16 1.38 -0.87
H -0.95 0.17 -2.01
H 0.40 2.15 -0.77
H 2.01 1.13 1.47
H -1.52 1.64 -0.04
H 1.92 -1.36 0.50
O 1.16 0.67 1.45
H -1.82 -1.21 -1.37
H -1.63 -1.88 1.00
H -0.11 -1.37 -1.77
C -1.51 0.74 0.58
C -0.60 -1.54 0.97

Frequencies (harmonic, cm-1): 71, 84, 155, 205, 223, 252, 264, 293, 302, 326, 357, 368, 382, 416, 465, 509, 547, 574, 685, 759, 849, 879, 955, 957, 965, 996, 1035, 1043, 1088, 1117, 1234, 1250, 1269, 1272, 1283, 1364, 1395, 1403, 1409, 1432, 1469, 1492, 1498, 1502, 1514, 1518, 1534, 3035, 3036, 3042, 3104, 3106, 3109, 3124, 3128, 3131, 3139, 3206, 3752, 3830
Zero-point energy: 495 kJ/mol
Entropy at 298.15 K (vibrations below 60 cm^-1 counted as 60): 429.9 J/(mol K)
Rotational constants (GHz): 2.323, 0.583, 0.574